Computed vibrations (isolated molecules, harmonic)

Fc1ccc(-c2cccc(C(F)(F)F)c2)cc1, C13H8F4:

Vibrational wavenumbers, cm⁻¹: 5, 47, 61, 83, 133, 165, 224, 253, 308, 330, 349, 381, 414, 424, 451, 471, 523, 548, 565, 590, 638, 659, 667, 716, 725, 736, 811, 817, 831, 851, 858, 927, 941, 963, 979, 1003, 1017, 1033, 1056, 1098, 1115, 1119, 1178, 1180, 1191, 1211, 1269, 1285, 1300, 1318, 1330, 1351, 1369, 1432, 1478, 1524, 1559, 1633, 1645, 1658, 1663, 3185, 3191, 3192, 3202, 3203, 3218, 3218, 3219
Zero-point energy: 467.1 kJ/mol
Entropy at 298.15 K (vibrations below 60 cm^-1 counted as 60): 486.9 J/(mol K)
Rotational constants (GHz): 1.127, 0.205, 0.183

Fc1ccc(-c2cccc(S)c2)cc1, C12H9FS:

Vibrational wavenumbers, cm⁻¹: 51, 65, 89, 97, 176, 192, 245, 293, 321, 397, 414, 424, 440, 460, 529, 566, 587, 645, 680, 706, 733, 784, 794, 831, 847, 855, 899, 910, 936, 962, 979, 989, 1015, 1033, 1058, 1111, 1114, 1137, 1178, 1191, 1267, 1285, 1309, 1317, 1326, 1346, 1423, 1461, 1512, 1556, 1615, 1639, 1643, 1659, 2720, 3178, 3182, 3191, 3192, 3194, 3205, 3217, 3218
Zero-point energy: 451.0 kJ/mol
Entropy at 298.15 K (vibrations below 60 cm^-1 counted as 60): 455.7 J/(mol K)
Rotational constants (GHz): 1.588, 0.274, 0.240

N#CCc1cccc(-c2ccc([N+](=O)[O-])cc2)c1, C14H10N2O2:

Vibrational wavenumbers, cm⁻¹: 22, 41, 47, 64, 74, 114, 162, 204, 224, 244, 298, 326, 346, 404, 420, 440, 452, 471, 502, 534, 572, 621, 642, 665, 704, 713, 742, 766, 801, 852, 860, 875, 890, 903, 933, 957, 970, 989, 998, 1000, 1017, 1033, 1069, 1116, 1124, 1134, 1191, 1200, 1204, 1243, 1281, 1308, 1332, 1338, 1349, 1361, 1386, 1427, 1470, 1479, 1520, 1544, 1583, 1632, 1648, 1652, 1659, 2302, 3055, 3098, 3177, 3184, 3188, 3197, 3198, 3206, 3235, 3236
Zero-point energy: 551.6 kJ/mol
Entropy at 298.15 K (vibrations below 60 cm^-1 counted as 60): 517.9 J/(mol K)
Rotational constants (GHz): 0.889, 0.194, 0.162

N#CCc1cccc(C(N)=O)c1, C9H8N2O:

Vibrational wavenumbers, cm⁻¹: 27, 50, 92, 145, 193, 208, 322, 339, 347, 381, 414, 437, 465, 508, 566, 616, 631, 696, 733, 754, 823, 893, 915, 945, 957, 970, 1010, 1018, 1089, 1113, 1150, 1186, 1223, 1242, 1296, 1352, 1354, 1393, 1466, 1476, 1527, 1630, 1638, 1659, 1758, 2301, 3055, 3100, 3176, 3186, 3201, 3218, 3604, 3737
Zero-point energy: 404.3 kJ/mol
Entropy at 298.15 K (vibrations below 60 cm^-1 counted as 60): 431.2 J/(mol K)
Rotational constants (GHz): 1.398, 0.685, 0.464

N#CCc1cccc(C2CCC2)c1, C12H13N:

Vibrational wavenumbers, cm⁻¹: 13, 29, 84, 104, 153, 188, 207, 289, 324, 347, 425, 432, 454, 466, 579, 622, 655, 708, 732, 792, 794, 840, 898, 912, 920, 939, 952, 962, 967, 972, 994, 1017, 1032, 1059, 1115, 1137, 1184, 1189, 1204, 1240, 1242, 1253, 1257, 1262, 1277, 1284, 1305, 1343, 1355, 1376, 1468, 1477, 1485, 1492, 1519, 1527, 1636, 1658, 2302, 3034, 3054, 3057, 3062, 3070, 3096, 3116, 3122, 3136, 3171, 3173, 3180, 3200
Zero-point energy: 573.7 kJ/mol
Entropy at 298.15 K (vibrations below 60 cm^-1 counted as 60): 449.8 J/(mol K)
Rotational constants (GHz): 1.193, 0.537, 0.379